Proton affinities (computed, gas phase, 298.15 K, ±0.02 eV)

CC(C)(C)c1nn[nH]c1B(O)O:

| ion formed | atom | proton affinity (eV) |
| --- | --- | --- |
| CC(C)(C)c1[nH+]n[nH]c1B(O)O | N | 9.945 |
| CC(C)(C)c1n[nH+][nH]c1B(O)O | N | 9.311 |
| CC(C)(C)c1nn[nH]c1B(O)[OH2+] | O | 7.635 |

CC(C)(C)c1nn[nH]c1CCl:

| ion formed | atom | proton affinity (eV) |
| --- | --- | --- |
| CC(C)(C)c1[nH+]n[nH]c1CCl | N | 9.660 |
| CC(C)(C)c1n[nH+][nH]c1CCl | N | 9.124 |

CC(C)(C)c1nnc2nnsc2c1C=O:

| ion formed | atom | proton affinity (eV) |
| --- | --- | --- |
| CC(C)(C)c1[nH+]nc2nnsc2c1C=O | N | 9.405 |
| CC(C)(C)c1n[nH+]c2nnsc2c1C=O | N | 9.173 |
| CC(C)(C)c1nnc2[nH+]nsc2c1C=O | N | 8.931 |
| CC(C)(C)c1nnc2n[nH+]sc2c1C=O | N | 8.749 |
| CC(C)(C)c1nnc2nnsc2c1C=[OH+] | O | 7.981 |

CC(C)(C)c1nnc[nH]1:

| ion formed | atom | proton affinity (eV) |
| --- | --- | --- |
| CC(C)(C)c1[nH]cn[nH+]1 | N | 9.907 |
| CC(C)(C)c1n[nH+]c[nH]1 | N | 9.811 |

CC(C)(C)c1nnco1:

| ion formed | atom | proton affinity (eV) |
| --- | --- | --- |
| CC(C)(C)c1[nH+]nco1 | N | 9.294 |
| CC(C)(C)c1n[nH+]co1 | N | 9.141 |

CC(C)(C)c1nnno1:

| ion formed | atom | proton affinity (eV) |
| --- | --- | --- |
| CC(C)(C)c1[nH+]nno1 | N | 8.642 |
| CC(C)(C)c1n[nH+]no1 | N | 8.205 |
| CC(C)(C)c1nn[nH+]o1 | N | 7.750 |

CC(C)(C)n1cc(C(=O)n2cnnn2)nn1:

| ion formed | atom | proton affinity (eV) |
| --- | --- | --- |
| CC(C)(C)n1cc(C(=O)n2cnnn2)[nH+]n1 | N | 9.367 |
| CC(C)(C)n1cc(C(=O)n2c[nH+]nn2)nn1 | N | 9.251 |
| CC(C)(C)n1cc(C(=O)n2cn[nH+]n2)nn1 | N | 9.170 |
| CC(C)(C)n1cc(C(=O)n2cnn[nH+]2)nn1 | N | 8.955 |
| CC(C)(C)n1cc(C(=O)n2cnnn2)n[nH+]1 | N | 8.760 |
| CC(C)(C)n1cc(C(=[OH+])n2cnnn2)nn1 | O | 8.580 |

CC(C)(C)n1ccnn1:

| ion formed | atom | proton affinity (eV) |
| --- | --- | --- |
| CC(C)(C)n1cc[nH+]n1 | N | 9.739 |
| CC(C)(C)n1ccn[nH+]1 | N | 9.258 |